# Computed tautomers (gas phase, 298.15 K, ±0.6 kcal/mol)

tautomer A	tautomer B	ΔH (A to B) (kcal/mol)	ΔG (A to B) (kcal/mol)
COC(=O)c1cc(C=O)c(C)o1	C=c1oc(C(=O)OC)cc1=CO	22.9	23.6
COC(=O)c1cc(C=O)c(C)o1	C=C1OC(C(=O)OC)C=C1C=O	21.1	21.6
COC(=O)c1cc(C=O)c(C)o1	C=c1oc(=C(O)OC)cc1C=O	36.3	36.8
COC(=O)c1cc(C=O)c(C)o1	C=C1OC(C(=O)OC)=CC1C=O	23.9	24.0
COC(=O)c1cc(OC(C)=O)c(S)o1	C=C(O)OC1=CC(C(=O)OC)OC1=S	28.8	29.8
COC(=O)c1cc(OC(C)=O)c(S)o1	C=C(O)Oc1cc(C(=O)OC)oc1S	25.9	26.1
COC(=O)c1cc(OC(C)=O)c(S)o1	C=C(O)OC1C=C(C(=O)OC)OC1=S	35.3	36.1
COC(=O)c1cc(OC(C)=O)c(S)o1	COC(O)=C1C=C(OC(C)=O)C(=S)O1	18.4	18.5